Calculated isomers (isolated molecules, 298.15 K):

C11H24N2O2Si (±0.3 kcal/mol)

| isomer | ΔH relative to the lowest isomer listed (kcal/mol) |
| --- | --- |
| COC(=O)[C@H]1CNC[C@@H](N)[C@@H]([Si](C)(C)C)C1 | 0.0 |
| COC(=O)[C@H]1CNC[C@H](N)[C@@H]([Si](C)(C)C)C1 | 0.4 |
| COC(=O)[C@H]1CNC[C@@H](N)[C@H]([Si](C)(C)C)C1 | 2.1 |
| COC(=O)[C@H]1CNC[C@H](N)[C@H]([Si](C)(C)C)C1 | 0.9 |

C13H20BrN3O2S (±0.9 kcal/mol)

| isomer | ΔH relative to the lowest isomer listed (kcal/mol) |
| --- | --- |
| CN(CN)c1c(OC[C@H]2CCCOC2)ncc(S)c1Br | 0.0 |
| CC(C)(c1nnsn1)[C@H](Br)O[C@H]1CCO[C@H]2CC[C@H]2C1 | 13.1 |

C15H22OS (±0.3 kcal/mol)

| isomer | ΔH relative to the lowest isomer listed (kcal/mol) |
| --- | --- |
| COc1ccc(SC[C@H]2CCCC[C@H]2C)cc1 | 1.5 |
| COc1ccc(SC[C@H]2CCCC[C@@H]2C)cc1 | 0.0 |

C12H13N3O (±0.3 kcal/mol)

| isomer | ΔH relative to the lowest isomer listed (kcal/mol) |
| --- | --- |
| C[C@H](c1ccccc1)c1[nH]cnc1/C=N/O | 0.0 |
| C[C@H](c1ccccc1)c1[nH]cnc1/C=N\O | 1.4 |